# Vibrations (calculated, gas phase, harmonic)

## CS(=O)(=O)c1cnc(Cl)c2c(S(C)(=O)=O)nncc12, C9H8ClN3O4S2

Frequencies (harmonic, cm-1): 22, 50, 66, 86, 129, 135, 149, 175, 186, 206, 216, 247, 252, 264, 290, 307, 326, 348, 356, 367, 446, 458, 485, 494, 516, 538, 543, 561, 570, 615, 651, 695, 759, 778, 806, 817, 841, 962, 966, 976, 978, 981, 983, 988, 1034, 1073, 1180, 1185, 1198, 1249, 1276, 1308, 1356, 1356, 1359, 1376, 1386, 1391, 1416, 1450, 1458, 1458, 1460, 1463, 1552, 1594, 1617, 3058, 3069, 3163, 3174, 3176, 3211, 3213, 3214
Zero-point energy: 111.6 kcal/mol
Entropy at 298.15 K (vibrations below 60 cm^-1 counted as 60): 558.1 J/(mol K)
Rotational constants (GHz): 0.613, 0.193, 0.159

## CS(=O)(=O)c1cnc(NO)nc1, C5H7N3O3S

Frequencies (harmonic, cm-1): 44, 67, 136, 148, 206, 221, 245, 283, 322, 348, 373, 410, 424, 479, 506, 511, 556, 589, 656, 740, 787, 812, 896, 972, 976, 992, 1014, 1044, 1091, 1150, 1199, 1242, 1288, 1355, 1362, 1386, 1404, 1423, 1461, 1461, 1503, 1586, 1597, 1643, 3060, 3166, 3175, 3190, 3197, 3610, 3631
Zero-point energy: 85.7 kcal/mol
Entropy at 298.15 K (vibrations below 60 cm^-1 counted as 60): 437.6 J/(mol K)
Rotational constants (GHz): 2.404, 0.433, 0.400

## CS(=O)(=O)c1cnc(OC(F)(F)F)nc1[N+](=O)[O-], C6H4F3N3O5S

Frequencies (harmonic, cm-1): 34, 47, 65, 78, 102, 113, 141, 151, 184, 192, 206, 245, 281, 324, 345, 369, 382, 433, 445, 458, 488, 531, 543, 572, 627, 679, 696, 739, 755, 783, 790, 820, 842, 899, 980, 988, 1004, 1022, 1095, 1186, 1216, 1238, 1245, 1272, 1292, 1345, 1356, 1387, 1400, 1435, 1455, 1459, 1468, 1597, 1630, 1637, 3063, 3166, 3192, 3209
Zero-point energy: 79.6 kcal/mol
Entropy at 298.15 K (vibrations below 60 cm^-1 counted as 60): 536.8 J/(mol K)
Rotational constants (GHz): 0.792, 0.212, 0.183

## CS(=O)(=O)c1cnc(S(N)(=O)=O)s1, C4H6N2O4S3

Frequencies (harmonic, cm-1): 26, 43, 65, 92, 139, 165, 210, 218, 251, 292, 314, 344, 371, 382, 426, 461, 484, 517, 549, 566, 577, 635, 643, 687, 776, 784, 901, 914, 974, 980, 1075, 1089, 1105, 1184, 1190, 1222, 1305, 1357, 1394, 1417, 1442, 1459, 1460, 1522, 1595, 3060, 3165, 3179, 3242, 3538, 3657
Zero-point energy: 76.4 kcal/mol
Entropy at 298.15 K (vibrations below 60 cm^-1 counted as 60): 483.3 J/(mol K)
Rotational constants (GHz): 1.657, 0.288, 0.274

## CS(=O)(=O)c1cnc2[nH]ncc2c1, C7H7N3O2S

Frequencies (harmonic, cm-1): 38, 79, 149, 194, 220, 245, 271, 308, 352, 374, 430, 478, 492, 511, 533, 606, 614, 673, 708, 778, 794, 800, 864, 943, 946, 962, 972, 976, 987, 1098, 1107, 1180, 1227, 1256, 1304, 1326, 1344, 1353, 1380, 1404, 1443, 1460, 1462, 1485, 1533, 1617, 1649, 3059, 3165, 3175, 3194, 3205, 3260, 3680
Zero-point energy: 91.0 kcal/mol
Entropy at 298.15 K (vibrations below 60 cm^-1 counted as 60): 427.0 J/(mol K)
Rotational constants (GHz): 2.012, 0.425, 0.381

## CS(=O)(=O)c1cnc2c(Cl)nc(/C=N\O)cc2n1, C9H7ClN4O3S

Frequencies (harmonic, cm-1): 11, 36, 54, 84, 93, 147, 160, 187, 192, 209, 255, 258, 269, 312, 319, 377, 415, 420, 451, 472, 495, 520, 526, 549, 609, 621, 637, 660, 720, 751, 780, 830, 832, 901, 905, 933, 949, 951, 972, 979, 1005, 1016, 1140, 1166, 1192, 1222, 1270, 1327, 1349, 1352, 1361, 1384, 1399, 1438, 1452, 1455, 1463, 1476, 1595, 1598, 1629, 1688, 3067, 3172, 3193, 3202, 3204, 3275, 3835
Zero-point energy: 104.0 kcal/mol
Entropy at 298.15 K (vibrations below 60 cm^-1 counted as 60): 536.8 J/(mol K)
Rotational constants (GHz): 0.503, 0.213, 0.155